Calculated conformers (gas phase, atoms numbered as in the SMILES, hydrogens last, from a machine-learned potential, ±0.1 kcal/mol)

**CS[C@H](O)CC(=O)Cc1ccc(F)cc1**

conformer,shape,energy above the lowest (kcal/mol)
1,C1-S2-C3-O4 -57°; S2-C3-O4-H20 -80°; S2-C3-C5-C6 63°; C3-C5-C6-O7 55°; C5-C6-C8-C9 -62°; hydrogen bond O4-H···O7 1.98 Å,0.00
2,C1-S2-C3-O4 64°; S2-C3-O4-H20 52°; S2-C3-C5-C6 -174°; C3-C5-C6-O7 74°; C5-C6-C8-C9 -65°,1.34
3,C1-S2-C3-O4 -59°; S2-C3-O4-H20 -69°; S2-C3-C5-C6 72°; C3-C5-C6-O7 16°; C5-C6-C8-C9 11°; hydrogen bond O4-H···O7 1.96 Å,1.46
4,C1-S2-C3-O4 69°; S2-C3-O4-H20 48°; S2-C3-C5-C6 -50°; C3-C5-C6-O7 123°; C5-C6-C8-C9 -58°,1.66
5,C1-S2-C3-O4 -64°; S2-C3-O4-H20 172°; S2-C3-C5-C6 -178°; C3-C5-C6-O7 -2°; C5-C6-C8-C9 -176°; hydrogen bond O4-H···O7 2.12 Å,1.77

**O=C(O)C[C@H]1CC[C@H]1Br**

conformer,shape,energy above the lowest (kcal/mol)
1,O1-C2-O3-H10 0°; O1-C2-C4-C5 -6°; C2-C4-C5-C6 -173°,0.00
2,O1-C2-O3-H10 0°; O1-C2-C4-C5 3°; C2-C4-C5-C6 75°,0.18
3,O1-C2-O3-H10 1°; O1-C2-C4-C5 -23°; C2-C4-C5-C6 179°,0.62
4,O1-C2-O3-H10 0°; O1-C2-C4-C5 -100°; C2-C4-C5-C6 70°,0.76
5,O1-C2-O3-H10 0°; O1-C2-C4-C5 5°; C2-C4-C5-C6 71°,0.83

**C#CCCNC(=O)CC=C**

conformer,shape,energy above the lowest (kcal/mol)
1,C2-C3-C4-N5 61°; C3-C4-N5-C6 78°; C4-N5-C6-O7 9°; N5-C6-C8-C9 92°; C6-C8-C9-C10 -121°,0.00
2,C2-C3-C4-N5 -178°; C3-C4-N5-C6 -78°; C4-N5-C6-O7 0°; N5-C6-C8-C9 -32°; C6-C8-C9-C10 110°,0.17
3,C2-C3-C4-N5 58°; C3-C4-N5-C6 143°; C4-N5-C6-O7 -4°; N5-C6-C8-C9 -112°; C6-C8-C9-C10 125°,0.57
4,C2-C3-C4-N5 -61°; C3-C4-N5-C6 -77°; C4-N5-C6-O7 -7°; N5-C6-C8-C9 -83°; C6-C8-C9-C10 -2°,0.58
5,C2-C3-C4-N5 -60°; C3-C4-N5-C6 -79°; C4-N5-C6-O7 -13°; N5-C6-C8-C9 -88°; C6-C8-C9-C10 -115°,0.67

**CN(/C=C/C=O)CC(F)F**

conformer,shape,energy above the lowest (kcal/mol)
1,C1-N2-C3-C4 -2°; C3-C4-C5-O6 -180°; C1-N2-C7-C8 -77°; N2-C7-C8-F9 -179°,0.00
2,C1-N2-C3-C4 172°; C3-C4-C5-O6 -180°; C1-N2-C7-C8 -90°; N2-C7-C8-F9 65°,0.06
3,C1-N2-C3-C4 -2°; C3-C4-C5-O6 1°; C1-N2-C7-C8 -79°; N2-C7-C8-F9 64°,0.71
4,C1-N2-C3-C4 -174°; C3-C4-C5-O6 179°; C1-N2-C7-C8 83°; N2-C7-C8-F9 -63°,1.70
5,C1-N2-C3-C4 -4°; C3-C4-C5-O6 3°; C1-N2-C7-C8 -74°; N2-C7-C8-F9 -65°,1.84

**COc1ccc([C@H]2COC(=O)[C@H]2Br)cc1**

conformer,shape,energy above the lowest (kcal/mol)
1,C1-O2-C3-C4 179°; C5-C6-C7-C8 146°,0.00
2,C1-O2-C3-C4 178°; C5-C6-C7-C8 145°,1.14
3,C1-O2-C3-C4 180°; C5-C6-C7-C8 -42°,1.24

**COc1ccc([C@H]2COC(=O)[C@@H]2Br)cc1**

conformer,shape,energy above the lowest (kcal/mol)
1,C1-O2-C3-C4 180°; C5-C6-C7-C8 148°,0.00
2,C1-O2-C3-C4 -180°; C5-C6-C7-C8 -36°,0.16
3,C1-O2-C3-C4 -180°; C5-C6-C7-C8 -56°,0.81
4,C1-O2-C3-C4 0°; C5-C6-C7-C8 -56°,0.99
5,C1-O2-C3-C4 -1°; C5-C6-C7-C8 -118°,1.61